## Geometry, computed (isolated molecules, Å, at the energy minimum)

29
C10H13N5O
C -0.34 0.63 -0.28
H -1.91 0.67 0.99
C 2.46 1.35 2.04
C -1.72 -1.29 0.44
C 0.30 -1.81 -0.90
O -2.88 1.76 -2.61
C 1.76 -0.17 0.43
C -1.11 1.13 -1.48
C 0.44 1.79 0.39
H -2.35 -1.26 -0.45
H -0.99 -3.26 0.03
C 1.59 1.07 1.03
C -0.59 -2.27 0.24
H 0.81 2.49 -0.37
H -0.19 2.34 1.08
N 3.52 -0.69 1.79
H -3.83 1.77 -2.45
H -0.26 -1.85 -1.84
H -2.34 -1.58 1.28
H -0.57 1.43 -2.37
H -0.00 -2.34 1.16
N 2.70 -1.04 0.79
N -1.16 0.03 0.77
N 3.41 0.46 2.40
H 2.45 2.27 2.61
N -2.37 1.23 -1.42
H 1.17 -2.45 -1.01
C 0.77 -0.38 -0.68
H 1.24 -0.01 -1.60
SMILES: O/N=C/[C@]12Cc3cnnnc3[C@H]1CCCN2

29
C10H13N5O
C -1.01 -0.07 0.32
H -2.52 -1.44 -0.39
H 0.07 0.02 -2.83
H -0.93 1.43 -3.16
C 0.81 0.06 3.44
H -1.72 0.76 0.47
C -0.65 0.72 -2.39
H 1.42 -1.33 0.10
H -0.91 -1.76 -1.01
H 3.65 -0.94 -2.26
C 0.38 0.33 2.17
N -0.06 1.48 -1.28
C 0.75 1.35 1.12
H -2.68 0.64 -1.68
H 0.78 1.93 -1.62
H 1.80 1.61 1.11
C 0.28 0.62 -0.17
C -0.62 -0.52 1.69
N -1.12 -1.53 2.37
N 2.17 -0.19 -1.42
C -1.61 -0.97 -0.74
C -1.89 -0.06 -1.95
H 0.15 2.26 1.24
N -0.64 -1.74 3.61
O 3.11 -1.22 -1.52
H 1.58 0.62 3.95
N 0.29 -0.98 4.13
H -2.25 -0.65 -2.79
C 1.34 -0.42 -0.49
SMILES: O/N=C/[C@]12Cc3cnnnc3[C@@H]1CCCN2